Calculated geometry (isolated molecules, Å, at the energy minimum)

33
C14H17NO
C -2.2755 0.4415 1.3857
C 2.4118 -0.6662 0.8521
H 1.0241 0.1350 -2.1387
H 4.0163 -1.5756 -1.1536
C 4.5377 0.5127 -1.2144
C -4.5777 -0.1742 -0.7947
C -2.3799 0.7063 -0.0013
H -5.5412 0.1050 -1.2163
H -3.5735 1.5542 -1.5607
H 5.4206 0.3616 -1.8342
H -3.1206 -1.3008 -1.3913
H -4.7569 -0.6573 0.1714
C -0.0174 0.1404 -0.2468
C 0.0771 -0.0994 1.1471
H 3.2343 -0.6830 -2.4454
H 0.9009 -0.1487 3.6451
C 3.5360 -0.6260 -1.3991
C 2.3135 -0.4507 -0.5416
H 4.8605 0.5815 -0.1760
H -1.0476 -0.1648 3.0011
H -4.2407 1.7608 0.0610
C 1.1168 -0.0429 -1.0744
C 1.3364 -0.4932 1.6918
C -1.2633 0.5477 -0.7871
H 4.0862 1.4663 -1.4859
C -1.0850 0.0510 1.9425
H 2.3947 -0.8076 3.3803
C -3.7119 1.0666 -0.5957
H -3.1528 0.5473 2.0113
H 3.3628 -0.9772 1.2705
H -1.3252 0.7400 -1.8520
O -4.0017 -1.0864 -1.7104
N 1.4411 -0.7641 3.0597
SMILES: CCc1cc(N)c2ccc(CCO)cc2c1

48
C16H30OSi
H -2.6597 1.3821 -2.2516
H -2.8361 1.2819 0.3333
H -1.7544 -0.5865 2.3516
H 0.3343 3.0799 -1.1714
H 0.1432 -0.7008 3.9098
H -2.6942 -0.9564 -2.0024
H 1.5702 -0.9495 -0.1725
H -1.3029 2.2662 -4.1021
H 4.0395 -0.7630 2.2008
H -3.1691 -0.4534 0.3283
H -1.3974 -2.0136 -1.4954
H -1.4738 -0.1605 -3.8069
C 0.1966 2.1627 -0.5973
C -1.4885 2.8865 -3.2265
H 3.8582 -2.1192 1.0890
H -0.1509 -3.2610 2.1987
C -2.3779 0.2952 0.3721
C -0.8115 -0.5706 -3.0435
H 1.0248 0.0599 -2.0861
C -1.8251 2.0410 -2.0028
H -0.2801 -1.4057 -3.4970
O 1.5011 1.7138 -0.3012
H 3.9128 -2.4021 2.8278
C -1.3971 0.0323 1.5295
Si 1.6817 -1.5730 2.1568
C -0.4377 -0.6404 0.5212
H -0.6799 -1.7064 0.4957
H 1.0911 1.4131 1.6896
C 1.0740 -0.5134 0.7051
H -0.9957 0.9554 1.9445
C -0.6619 1.2035 -1.4210
C 1.5970 0.9081 0.8577
H -0.3290 2.4365 0.3275
C 0.9281 -3.2804 2.0409
C -1.6226 -0.9905 -1.7995
H 2.6625 0.8864 1.0907
H -2.1957 2.6983 -1.2114
C -1.2629 -0.0080 -0.6646
H 1.5898 -1.4154 4.6209
H -2.3203 3.5491 -3.4637
H -0.6076 3.5081 -3.0687
C 0.1375 0.5104 -2.5291
H 1.6632 0.1935 3.9090
C 3.5440 -1.7238 2.0563
C 1.2233 -0.7989 3.7978
H 1.3611 -3.9363 2.7982
H 1.1164 -3.7313 1.0649
H 0.4814 1.1961 -3.3028
SMILES: CC[C@]12CCC[C@]13CC[C@@H]3[C@H]([Si](C)(C)C)COC2

48
C16H30OSi
H -2.6924 -3.0257 0.1364
C 2.4436 0.1089 -2.8840
H -3.5433 0.3186 2.6175
C 1.6892 -0.9144 -2.0502
H -1.0723 -2.0836 -2.0004
H -1.3719 0.6004 0.6442
C -1.2227 -1.1429 -1.4735
C 1.9825 1.0865 0.4977
H 0.9920 -0.6568 2.0897
H 3.5717 1.0929 -1.3338
H -3.5381 -1.0314 3.7493
C 2.6458 1.2553 -1.8929
H 1.2417 -1.7215 -2.6321
H -0.3484 2.3651 -0.4986
O 1.0346 1.3161 1.5174
H -0.2443 -2.2303 3.5574
H 2.3640 -1.3682 -1.3168
Si -1.9398 -1.4330 1.9060
H -1.1923 0.9671 -2.0169
C 0.6424 -0.0607 -1.3279
H 1.8185 0.4348 -3.7178
C 0.2979 0.1745 1.9066
H -2.2713 -1.0596 -1.2015
H 0.6671 4.6333 -0.7387
H 2.7652 1.8325 0.6435
H 0.3428 -1.8399 -0.0286
H -0.4706 -0.0270 -3.2914
H -0.1456 0.4503 2.8643
H -1.5486 -3.3968 3.3548
H 0.3295 2.6330 -2.0937
H 3.3785 -0.2653 -3.2990
H 2.4436 0.0979 0.6262
C -0.7823 -0.2819 0.9261
C 1.4284 1.2197 -0.9216
H 1.4129 3.7070 0.5575
C -3.1756 -2.3698 0.8604
C -0.9032 -2.6952 2.8234
C -0.1955 -0.9332 -0.3263
C -2.8994 -0.3959 3.1332
C -0.6217 0.0628 -2.2153
H -3.7842 -2.9924 1.5202
C 0.5895 2.4968 -1.0407
H 2.7397 2.2232 -2.3844
H -2.2491 0.1663 3.8036
H -3.8504 -1.7064 0.3190
H -0.2827 -3.2744 2.1370
H 2.2502 3.9077 -0.9839
C 1.2745 3.7555 -0.5211
SMILES: CC[C@]12CCC[C@]13CC[C@@H]3[C@@H]([Si](C)(C)C)COC2

28
C10H11N3O4
H 1.1659 -1.5180 -0.6975
C -0.4135 -0.4036 2.0871
O -2.1725 1.4643 0.0757
N 3.0478 -0.7291 3.4202
H -1.3925 -0.0883 2.4193
H -0.6479 0.1950 -2.3744
C 2.1101 -1.1821 1.1955
C -0.2404 -0.8255 0.7679
C -1.6172 0.6417 -0.6326
C 1.9052 -0.7627 2.4988
C 1.0254 -1.2078 0.3275
H -2.1457 2.6441 -2.4156
H -0.5741 2.9584 -1.7248
C 0.6594 -0.3687 2.9637
C -0.5217 2.2918 -3.7364
C -1.1235 2.2581 -2.3622
H 3.0982 -1.4730 0.8766
O 4.1385 -1.0654 2.9830
N -1.2186 -1.6944 -1.3051
H -2.3225 -1.0351 0.4160
H -0.9688 -2.6198 -0.9816
H -2.0743 -1.7864 -1.8368
C -1.4282 -0.8061 -0.1690
H 0.5475 -0.0463 3.9863
O 2.8391 -0.3655 4.5679
H -0.5075 3.2813 -4.2198
O -0.0761 1.3174 -4.2911
N -1.0921 0.9256 -1.8385
SMILES: N[C@H](C(=O)NCC=O)c1ccc([N+](=O)[O-])cc1

35
C15H20
H -3.0403 1.0925 0.9455
H 2.9340 -2.3258 0.8594
H 1.4180 -1.1859 2.5778
C 2.7740 0.2251 1.7299
C -3.9987 -0.3735 -0.2949
C -3.9278 -1.1161 -1.4669
H -0.9795 0.0591 -2.6540
C 2.9782 1.0536 0.4668
C -1.8253 -0.0610 -1.9882
H 1.8548 2.3948 -0.8070
C 1.7055 1.8111 0.1044
C 1.9527 -1.8944 0.6808
H 0.0548 0.6837 1.9956
C -1.8818 0.6881 -0.8106
C 0.3348 0.0115 1.1766
C -2.8361 -0.9560 -2.3151
H -1.0443 2.2484 0.3872
C 0.5308 0.8563 -0.0819
C 1.1921 -2.4365 -0.2701
H -0.5355 2.2714 -1.2949
H -4.7155 -1.8115 -1.7197
H 1.4649 2.5229 0.9025
H 1.5467 -3.2825 -0.8417
H 2.5740 0.8983 2.5682
H 3.8072 1.7492 0.6054
C -0.7494 1.6108 -0.4505
H 0.2042 -2.0633 -0.5059
H 3.6828 -0.3290 1.9745
C -2.9814 0.5201 0.0284
H -0.4996 -0.6795 1.0454
H 3.2507 0.3930 -0.3611
C 1.5959 -0.7475 1.5894
H -4.8438 -0.4895 0.3692
H 0.7767 0.1897 -0.9138
H -2.7737 -1.5277 -3.2306
SMILES: C=C[C@H]1CCC[C@H](Cc2ccccc2)C1

35
C15H20
H -0.1377 0.6818 -0.8425
H -6.0142 -0.1222 -0.2240
H 1.6891 0.3338 -2.6817
C 0.7560 -1.2582 -0.7045
H 1.2423 0.6859 1.2042
H 5.2526 -0.8858 0.5099
C 2.1641 -0.7688 -0.9036
H 5.7660 0.6030 -1.4004
C -2.6096 0.3640 0.3813
C -5.0270 0.3124 -0.2851
C -1.6264 -0.6848 -0.1461
H -0.4419 1.6665 2.7588
C 0.2229 0.2970 1.2264
C 4.7638 0.2233 -1.2609
C 4.4747 -0.6130 -0.1894
C -0.1871 -0.1787 -0.1635
C -4.0032 -0.1797 0.4110
C 3.1838 -1.1033 -0.0144
H -2.8574 1.6143 2.1214
H -0.6807 2.2416 1.1192
H 0.3609 -1.6224 -1.6564
H 0.2251 -0.5647 1.9045
C 2.4686 0.0701 -1.9774
H 2.9646 -1.7553 0.8216
H -2.2534 0.0016 2.4690
H -1.9269 -0.9962 -1.1492
C -0.7386 1.3541 1.7566
H -4.8992 1.1681 -0.9356
C -2.1734 0.8405 1.7691
H 3.9718 1.2079 -2.9977
H -1.6833 -1.5751 0.4923
C 3.7550 0.5634 -2.1571
H -4.1639 -1.0395 1.0561
H 0.7547 -2.1058 -0.0139
H -2.5918 1.2238 -0.2979
SMILES: C=C[C@H]1CCC[C@@H](Cc2ccccc2)C1